Enthalpies of isomers, calculated (gas phase, 298.15 K):

C16H18N4O2 (±1.3 kJ/mol):

| isomer | relative enthalpy (kJ/mol) |
| --- | --- |
| O=C(O[C@H]1CN[C@@H]2CCCC[C@H]21)c1cccc2nncnc12 | 0.9 |
| O=C(O[C@H]1CN[C@H]2CCCC[C@@H]21)c1cccc2nncnc12 | 4.7 |
| O=C(O[C@H]1CN[C@H]2CCCC[C@H]21)c1cccc2nncnc12 | 5.4 |
| O=C(O[C@H]1CN[C@@H]2CCCC[C@@H]21)c1cccc2nncnc12 | 0.0 |

C12H15NO3 (±3 kJ/mol):

| isomer | relative enthalpy (kJ/mol) |
| --- | --- |
| COc1ccc(CN(C=O)CC(C)=O)cc1 | 59.7 |
| COC(=O)CN(C=O)CCc1ccccc1 | 0.0 |
| CC(=O)CCOC(=N)COc1ccccc1 | 92.3 |
| CC(=O)CCC(=N)OCOc1ccccc1 | 68.5 |

C12H8F3NO (±1.1 kJ/mol):

| isomer | relative enthalpy (kJ/mol) |
| --- | --- |
| C#C[C@H]1NC(=O)[C@H]1c1ccc(C(F)(F)F)cc1 | 1.6 |
| C#C[C@H]1NC(=O)[C@@H]1c1ccc(C(F)(F)F)cc1 | 0.0 |

C7H13NO4 (±2 kJ/mol):

| isomer | relative enthalpy (kJ/mol) |
| --- | --- |
| COCC(=O)N(C)CC(=O)OC | 112.5 |
| COC(=O)CC(=O)[C@H](O)N(C)C | 107.7 |
| CO[C@]1(C(=O)O)NCCC[C@@H]1O | 64.8 |
| CC(=O)NC[C@H](O)[C@H](O)C(C)=O | 17.5 |
| CC(=O)NC[C@H](C)OC(=O)CO | 4.1 |
| COC(=O)[C@H](CO)CNC(C)=O | 0.0 |

C14H12ClN (±3 kJ/mol):

| isomer | relative enthalpy (kJ/mol) |
| --- | --- |
| Clc1ccc(/C=N/Cc2ccccc2)cc1 | 28.3 |
| N=C(Cc1ccc(Cl)cc1)c1ccccc1 | 0.0 |
| Clc1ccc(C/C=C/c2ccncc2)cc1 | 39.7 |
| N#Cc1ccc([C@@H]2C=C[C@H](CCl)C=C2)cc1 | 76.7 |
| Cc1ccc(/C=N\c2ccc(Cl)cc2)cc1 | 23.2 |
| N#Cc1ccc(/C=C/C=C/C=C/CCl)cc1 | 119.3 |
| N#CC[C@@H]1C=C[C@H](c2ccc(Cl)cc2)C=C1 | 78.4 |

C15H22FN3O4S (±4 kJ/mol):

| isomer | relative enthalpy (kJ/mol) |
| --- | --- |
| C#C[C@H]1CC[C@H](S(=O)(=O)[C@@H]2C[C@@H](C(N)=O)NC[C@]2(F)NC(C)=O)C1 | 0.0 |
| C=C[C@H](CO)[C@H]1CS[C@]2(Oc3nc(F)c[nH]3)COCNC[C@@]2(O)C1 | 95.8 |